Isomers of C8H16Si (calculated, isolated molecules, 298.15 K, ±0.19 kcal/mol):

isomer: relative enthalpy (kcal/mol)
[SiH3][C@H]1C[C@@H]2CCC[C@H]1C2: 0.0
[SiH3][C@H]1C[C@H]2CCC[C@@H]1C2: 1.0